**Acidities of NC(=O)N1CCC(Cc2ccccc2)C1, computed (gas phase, 298.15 K, ±0.03 eV)**

ion formed: atom; deprotonation enthalpy (eV)
[NH-]C(=O)N1CCC(Cc2ccccc2)C1: N; 15.532